# Enthalpies of homolysis (calculated, gas phase, 298.15 K, machine-learned potential, ±0.5 kcal/mol)

## NCC(=O)NCCF

bond: radicals formed | enthalpy of homolysis (kcal/mol)
C-H: N[CH]C(=O)NCCF + hydrogen atom, [H] | 82.9
C-C: [CH2]N + O=[C]NCCF | 83.1
C-N: amino radical, [NH2] + [CH2]C(=O)NCCF | 84.1
C-C: [CH2]NC(=O)CN + [CH2]F | 85.7
C-H: NCC(=O)N[CH]CF + hydrogen atom, [H] | 92.9
C-N: NC[C]=O + [NH]CCF | 98.8
C-N: [NH]C(=O)CN + [CH2]CF | 98.9
N-H: [NH]CC(=O)NCCF + hydrogen atom, [H] | 99.9
C-H: NCC(=O)NC[CH]F + hydrogen atom, [H] | 100.9
N-H: NCC(=O)[N]CCF + hydrogen atom, [H] | 110.4
C-F: [CH2]CNC(=O)CN + fluorine atom, [F] | 114.1

## Fc1ccnc(S)c1

C-S: Fc1c[c]ncc1 + sulfanyl radical, [SH] | 85.2
S-H: Fc1ccnc([S])c1 + hydrogen atom, [H] | 87.0
C-H: Fc1c[c]nc(S)c1 + hydrogen atom, [H] | 108.3
C-H: Fc1[c]c(S)ncc1 + hydrogen atom, [H] | 116.2
C-H: Fc1[c]cnc(S)c1 + hydrogen atom, [H] | 116.7
C-F: fluorine atom, [F] + Sc1c[c]ccn1 | 126.2

## CCNC(=O)CON=O

N-O: CCNC(=O)C[O] + [N]=O | 40.0
C-O: [CH2]C(=O)NCC + [O]N=O | 56.1
C-C: methyl radical, [CH3] + [CH2]NC(=O)CON=O | 83.9
C-C: CCN[C]=O + [CH2]ON=O | 85.3
C-H: CCNC(=O)[CH]ON=O + hydrogen atom, [H] | 91.7
C-H: C[CH]NC(=O)CON=O + hydrogen atom, [H] | 93.0
C-N: ethyl radical, [CH2]C + [NH]C(=O)CON=O | 99.2
C-N: CC[NH] + O=[C]CON=O | 99.7
C-H: [CH2]CNC(=O)CON=O + hydrogen atom, [H] | 102.3
N-H: CC[N]C(=O)CON=O + hydrogen atom, [H] | 110.2

## CCCC#CC1CC1

C-C: ethyl radical, [CH2]C + [CH2]C#CC1CC1 | 76.9
C-H: CC[CH]C#CC1CC1 + hydrogen atom, [H] | 88.0
C-C: methyl radical, [CH3] + [CH2]CC#CC1CC1 | 90.6
C-H: CCCC#C[C]1CC1 + hydrogen atom, [H] | 98.9
C-H: C[CH]CC#CC1CC1 + hydrogen atom, [H] | 99.7
C-H: [CH2]CCC#CC1CC1 + hydrogen atom, [H] | 101.6
C-H: CCCC#CC1[CH]C1 + hydrogen atom, [H] | 110.1
C-C: [CH2]CC + [C]#CC1CC1 | 122.3
C-C: [C]#CCCC + [CH]1CC1 | 133.5